Conformers, computed (isolated molecules, atoms numbered as in the SMILES, hydrogens last, ±0.4 kJ/mol)

N[C@H]1CNC[C@@H](CC(F)(F)F)C1:

| conformer | shape | energy above the lowest (kJ/mol) |
| --- | --- | --- |
| 1 | H13-N1-C2-C3 66°; C5-C6-C7-C8 -171°; C6-C7-C8-F9 -71°; N1 on C2 equatorial; C7 on C6 equatorial | 0.00 |
| 2 | H13-N1-C2-C3 176°; C5-C6-C7-C8 -65°; C6-C7-C8-F9 71°; N1 on C2 equatorial; C7 on C6 equatorial | 0.40 |
| 3 | H13-N1-C2-C3 175°; C5-C6-C7-C8 -173°; C6-C7-C8-F9 169°; N1 on C2 equatorial; C7 on C6 equatorial | 0.82 |
| 4 | H13-N1-C2-C3 58°; C5-C6-C7-C8 -65°; C6-C7-C8-F9 -169°; N1 on C2 equatorial; C7 on C6 equatorial | 2.08 |
| 5 | H13-N1-C2-C3 -65°; C5-C6-C7-C8 59°; C6-C7-C8-F9 177°; N1 on C2 equatorial; C7 on C6 equatorial | 10.31 |

N[C@H]1CNC[C@@H](O)C1:

| conformer | shape | energy above the lowest (kJ/mol) |
| --- | --- | --- |
| 1 | H9-N1-C2-C3 175°; C5-C6-O7-H18 81°; N1 on C2 axial; O7 on C6 axial; hydrogen bond O7-H···N1 1.98 Å | 0.00 |
| 2 | H9-N1-C2-C3 59°; C5-C6-O7-H18 171°; N1 on C2 axial; O7 on C6 axial; hydrogen bond N1-H···O7 2.26 Å | 12.21 |
| 3 | H9-N1-C2-C3 57°; C5-C6-O7-H18 -67°; N1 on C2 equatorial; O7 on C6 equatorial | 13.53 |
| 4 | H9-N1-C2-C3 -176°; C5-C6-O7-H18 68°; N1 on C2 equatorial; O7 on C6 equatorial | 13.59 |
| 5 | H9-N1-C2-C3 -68°; C5-C6-O7-H18 179°; N1 on C2 equatorial; O7 on C6 equatorial | 14.70 |

N[C@H]1CNC[C@@]1(F)CCO:

| conformer | shape | energy above the lowest (kJ/mol) |
| --- | --- | --- |
| 1 | H11-N1-C2-C3 56°; C5-C6-C8-C9 -177°; C6-C8-C9-O10 -78°; C8-C9-O10-H23 -87°; hydrogen bond N1-H···O10 2.21 Å | 0.00 |
| 2 | H11-N1-C2-C3 -42°; C5-C6-C8-C9 64°; C6-C8-C9-O10 82°; C8-C9-O10-H23 -62°; hydrogen bond O10-H···N1 1.87 Å | 4.87 |
| 3 | H11-N1-C2-C3 82°; C5-C6-C8-C9 -62°; C6-C8-C9-O10 68°; C8-C9-O10-H23 67° | 6.08 |
| 4 | H11-N1-C2-C3 -179°; C5-C6-C8-C9 -60°; C6-C8-C9-O10 178°; C8-C9-O10-H23 69° | 6.59 |
| 5 | H11-N1-C2-C3 82°; C5-C6-C8-C9 -60°; C6-C8-C9-O10 177°; C8-C9-O10-H23 174° | 8.21 |

N[C@H]1CNC[C@H]1OC(F)(F)F:

| conformer | shape | energy above the lowest (kJ/mol) |
| --- | --- | --- |
| 1 | H12-N1-C2-C3 78°; C5-C6-O7-C8 -150°; C6-O7-C8-F9 -177° | 0.00 |
| 2 | H12-N1-C2-C3 -164°; C5-C6-O7-C8 -88°; C6-O7-C8-F9 176° | 0.37 |
| 3 | H12-N1-C2-C3 172°; C5-C6-O7-C8 -98°; C6-O7-C8-F9 56° | 1.27 |
| 4 | H12-N1-C2-C3 -165°; C5-C6-O7-C8 -88°; C6-O7-C8-F9 56° | 1.90 |
| 5 | H12-N1-C2-C3 -171°; C5-C6-O7-C8 -86°; C6-O7-C8-F9 -64° | 6.41 |

N[C@H]1CNC[C@@H]1OC(F)(F)F:

| conformer | shape | energy above the lowest (kJ/mol) |
| --- | --- | --- |
| 1 | H12-N1-C2-C3 169°; C5-C6-O7-C8 149°; C6-O7-C8-F9 55° | 0.00 |
| 2 | H12-N1-C2-C3 51°; C5-C6-O7-C8 101°; C6-O7-C8-F9 -57° | 1.08 |
| 3 | H12-N1-C2-C3 54°; C5-C6-O7-C8 157°; C6-O7-C8-F9 -64° | 4.95 |
| 4 | H12-N1-C2-C3 -62°; C5-C6-O7-C8 86°; C6-O7-C8-F9 -177° | 7.33 |
| 5 | H12-N1-C2-C3 -40°; C5-C6-O7-C8 151°; C6-O7-C8-F9 177° | 7.56 |

N[C@H]1CNC[C@H]2C[C@H]([N+](=O)[O-])CC[C@H]21:

| conformer | shape | energy above the lowest (kJ/mol) |
| --- | --- | --- |
| 1 | H15-N1-C2-C3 179°; C7-C8-N9-O10 -62°; N1 on C2 equatorial; C7 on C6 equatorial; C13 on C14 axial; C5 on C6 axial; N9 on C8 equatorial; C2 on C14 equatorial | 0.00 |
| 2 | H15-N1-C2-C3 -64°; C7-C8-N9-O10 116°; N1 on C2 equatorial; C7 on C6 equatorial; C13 on C14 axial; C5 on C6 axial; N9 on C8 equatorial; C2 on C14 equatorial | 2.05 |
| 3 | H15-N1-C2-C3 -33°; C7-C8-N9-O10 -58° | 14.97 |
| 4 | H15-N1-C2-C3 86°; C7-C8-N9-O10 137° | 17.09 |
| 5 | H15-N1-C2-C3 -174°; C7-C8-N9-O10 129° | 24.06 |